**Enthalpies of isomers of C14H16N4O3S (computed, isolated molecules, 298.15 K, from a machine-learned potential, ±0.3 kcal/mol)**

isomer	ΔH relative to the lowest isomer listed (kcal/mol)
O=S(=O)(N[C@@H]1C[C@@H]2OCC[C@@H]2N1)c1cncc2cccnc12	0.0
O=S(=O)(N[C@@H]1C[C@H]2OCC[C@H]2N1)c1cncc2cccnc12	1.4
O=S(=O)(N[C@@H]1C[C@@H]2OCC[C@H]2N1)c1cncc2cccnc12	15.6
O=S(=O)(N[C@@H]1C[C@H]2OCC[C@@H]2N1)c1cncc2cccnc12	16.2